**Computed bonds broken and formed (isolated molecules, 298.15 K, bond dissociation enthalpies in kcal/mol, from a machine-learned potential, ±0.6 kcal/mol)**

CC(C)CC#CCCl + OO (hydrogen peroxide) -> CC(C)CC#CO + OCCl; broken C-C in CC(C)CC#CCCl 120.0, O-O in OO (hydrogen peroxide) 50.1; formed C-O in CC(C)CC#CO 120.5, C-O in OCCl 94.6; ΔH 170.1 - 215.1 = -45.0 kcal/mol

CC(C)CNC(=O)c1cccc(C(=O)O)c1 + C (methane) -> CC(=O)O (acetic acid) + CC(C)CNC(=O)c1ccccc1; broken C-C in CC(C)CNC(=O)c1cccc(C(=O)O)c1 107.1, C-H in C (methane) 104.7; formed C-C in CC(=O)O (acetic acid) 93.8, C-H in CC(C)CNC(=O)c1ccccc1 112.7; ΔH 211.8 - 206.5 = 5.3 kcal/mol

CC(=O)Nc1cccc(NCN(C)C)c1 + C (methane) -> CC(=O)Nc1cccc(C)c1 + CN(C)CN; broken C-N in CC(=O)Nc1cccc(NCN(C)C)c1 101.4, C-H in C (methane) 104.7; formed C-C in CC(=O)Nc1cccc(C)c1 103.2, N-H in CN(C)CN 100.5; ΔH 206.1 - 203.7 = 2.4 kcal/mol

CC1CC1OC(F)(F)F + ClCl (chlorine) -> FC(F)(F)OC1CC1Cl + CCl (chloromethane); broken C-C in CC1CC1OC(F)(F)F 99.5, Cl-Cl in ClCl (chlorine) 57.8; formed C-Cl in FC(F)(F)OC1CC1Cl 90.7, C-Cl in CCl (chloromethane) 83.6; ΔH 157.3 - 174.3 = -17.0 kcal/mol